Conformers, computed (gas phase, atoms numbered as in the SMILES, hydrogens last, from a machine-learned potential, ±0.1 kcal/mol)

CC(C)[C@H]1O[C@H]1Cl

{"conformer": "1", "shape": "C1-C2-C4-O5 77°", "energy_above_the_lowest_kcal_per_mol": 0.00}
{"conformer": "2", "shape": "C1-C2-C4-O5 -19°", "energy_above_the_lowest_kcal_per_mol": 3.31}

CC(C)[C@H]1O[C@@H]1Cl

{"conformer": "1", "shape": "C1-C2-C4-O5 73°", "energy_above_the_lowest_kcal_per_mol": 0.00}
{"conformer": "2", "shape": "C1-C2-C4-O5 -170°", "energy_above_the_lowest_kcal_per_mol": 0.62}

CC(C)[C@H]1O[C@H]1N

{"conformer": "1", "shape": "C1-C2-C4-O5 -162°; O5-C6-N7-H17 38°", "energy_above_the_lowest_kcal_per_mol": 0.00}
{"conformer": "2", "shape": "C1-C2-C4-O5 -162°; O5-C6-N7-H17 34°", "energy_above_the_lowest_kcal_per_mol": 2.78}

CC(C)[C@H]1O[C@@H]1N(C)C

{"conformer": "1", "shape": "C1-C2-C4-O5 -46°; O5-C6-N7-C8 76°", "energy_above_the_lowest_kcal_per_mol": 0.00}
{"conformer": "2", "shape": "C1-C2-C4-O5 72°; O5-C6-N7-C8 77°", "energy_above_the_lowest_kcal_per_mol": 0.07}
{"conformer": "3", "shape": "C1-C2-C4-O5 -163°; O5-C6-N7-C8 -160°", "energy_above_the_lowest_kcal_per_mol": 0.35}
{"conformer": "4", "shape": "C1-C2-C4-O5 71°; O5-C6-N7-C8 -49°", "energy_above_the_lowest_kcal_per_mol": 0.94}

CC(C)[C@H]1O[C@H]1OC(F)(F)F

{"conformer": "1", "shape": "C1-C2-C4-O5 75°; O5-C6-O7-C8 -92°; C6-O7-C8-F9 57°", "energy_above_the_lowest_kcal_per_mol": 0.00}
{"conformer": "2", "shape": "C1-C2-C4-O5 74°; O5-C6-O7-C8 -168°; C6-O7-C8-F9 -57°", "energy_above_the_lowest_kcal_per_mol": 1.00}
{"conformer": "3", "shape": "C1-C2-C4-O5 -24°; O5-C6-O7-C8 -92°; C6-O7-C8-F9 178°", "energy_above_the_lowest_kcal_per_mol": 2.35}
{"conformer": "4", "shape": "C1-C2-C4-O5 129°; O5-C6-O7-C8 -89°; C6-O7-C8-F9 -60°", "energy_above_the_lowest_kcal_per_mol": 2.69}
{"conformer": "5", "shape": "C1-C2-C4-O5 11°; O5-C6-O7-C8 179°; C6-O7-C8-F9 -177°", "energy_above_the_lowest_kcal_per_mol": 3.65}

CC(C)[C@H]1O[C@@H]1OC(F)(F)F

{"conformer": "1", "shape": "C1-C2-C4-O5 -164°; O5-C6-O7-C8 94°; C6-O7-C8-F9 -57°", "energy_above_the_lowest_kcal_per_mol": 0.00}
{"conformer": "2", "shape": "C1-C2-C4-O5 -51°; O5-C6-O7-C8 95°; C6-O7-C8-F9 -56°", "energy_above_the_lowest_kcal_per_mol": 0.51}
{"conformer": "3", "shape": "C1-C2-C4-O5 -168°; O5-C6-O7-C8 96°; C6-O7-C8-F9 -55°", "energy_above_the_lowest_kcal_per_mol": 0.56}
{"conformer": "4", "shape": "C1-C2-C4-O5 73°; O5-C6-O7-C8 -163°; C6-O7-C8-F9 -60°", "energy_above_the_lowest_kcal_per_mol": 0.86}
{"conformer": "5", "shape": "C1-C2-C4-O5 -168°; O5-C6-O7-C8 -159°; C6-O7-C8-F9 -177°", "energy_above_the_lowest_kcal_per_mol": 1.48}